**Calculated reaction energies (gas phase, 298.15 K, ±0.5 kcal/mol)**

reaction	type	reaction enthalpy (kcal/mol)
CC(C)C=[N+](C)[O-] + chlorine, ClCl → CC(C=[N+](C)[O-])CCl + hydrogen chloride, Cl	chlorination of a saturated carbon	-29.4
CC=[N+](C)[O-] + chlorine, ClCl → CC=[N+]([O-])CCl + hydrogen chloride, Cl	chlorination of a saturated carbon	-24.3
COC=[N+](C)[O-] + chlorine, ClCl → C[N+]([O-])=COCCl + hydrogen chloride, Cl	chlorination of a saturated carbon	-31.0
COc1ccc(C=[N+](C)[O-])cc1 + chlorine, ClCl → COc1ccc(C=[N+]([O-])CCl)cc1 + hydrogen chloride, Cl	chlorination of a saturated carbon	-24.7
C[N+]([O-])=CC(F)(F)F + chlorine, ClCl → [O-][N+](=CC(F)(F)F)CCl + hydrogen chloride, Cl	chlorination of a saturated carbon	-22.4
C[N+]([O-])=CC(N)=O + methane, C → C=[N+](C)[O-] + acetamide, CC(N)=O	exchange of groups with methane	10.0
C[N+]([O-])=CC1CO1 + chlorine, ClCl → [O-][N+](=CC1CO1)CCl + hydrogen chloride, Cl	chlorination of a saturated carbon	-25.2
C[N+]([O-])=CCC(=O)O → CC=[N+](C)[O-] + carbon dioxide, O=C=O	loss of carbon dioxide	-5.0
C[N+]([O-])=CCCO + chlorine, ClCl → [O-][N+](=CCCO)CCl + hydrogen chloride, Cl	chlorination of a saturated carbon	-23.7
C[N+]([O-])=CCCl + methane, C → C=[N+](C)[O-] + chloroethane, CCCl	exchange of groups with methane	5.4
C[N+]([O-])=CCF + methane, C → CC=[N+](C)[O-] + fluoromethane, CF	exchange of groups with methane	2.8